Conformers, computed (gas phase, atoms numbered as in the SMILES, hydrogens last, from a machine-learned potential, ±0.004 eV):

**O=C(O)C[C@H]1N[C@H]1CF**

conformer,shape,ΔE (eV)
1,O1-C2-O3-H10 0°; O1-C2-C4-C5 12°; C2-C4-C5-N6 90°; N6-C7-C8-F9 153°,0.000
2,O1-C2-O3-H10 0°; O1-C2-C4-C5 -21°; C2-C4-C5-N6 -164°; N6-C7-C8-F9 144°,0.030
3,O1-C2-O3-H10 -175°; O1-C2-C4-C5 132°; C2-C4-C5-N6 61°; N6-C7-C8-F9 152°; hydrogen bond O3-H···N6 1.90 Å,0.048
4,O1-C2-O3-H10 0°; O1-C2-C4-C5 -140°; C2-C4-C5-N6 76°; N6-C7-C8-F9 151°,0.049
5,O1-C2-O3-H10 -1°; O1-C2-C4-C5 143°; C2-C4-C5-N6 -152°; N6-C7-C8-F9 152°,0.061

**O=C(O)C[C@H]1N[C@@H]1CF**

conformer,shape,ΔE (eV)
1,O1-C2-O3-H10 173°; O1-C2-C4-C5 -142°; C2-C4-C5-N6 -39°; N6-C7-C8-F9 -40°; hydrogen bond O3-H···N6 1.77 Å,0.000
2,O1-C2-O3-H10 0°; O1-C2-C4-C5 7°; C2-C4-C5-N6 -149°; N6-C7-C8-F9 -37°,0.026
3,O1-C2-O3-H10 0°; O1-C2-C4-C5 0°; C2-C4-C5-N6 -156°; N6-C7-C8-F9 76°,0.040
4,O1-C2-O3-H10 0°; O1-C2-C4-C5 15°; C2-C4-C5-N6 86°; N6-C7-C8-F9 -41°,0.042
5,O1-C2-O3-H10 1°; O1-C2-C4-C5 54°; C2-C4-C5-N6 -45°; N6-C7-C8-F9 -155°; hydrogen bond N6-H···O1 2.18 Å,0.049

**C(#C[C@H]1NCCCS1)[C@H]1CC[C@H]2[C@H]3CCNCN[C@@H]3C[C@H]2NC1**

conformer,shape,ΔE (eV)
1,C2 on C3 axial,0.000
2,C2 on C3 equatorial,0.099
3,C2 on C3 equatorial,0.118
4,differs in other angles,0.359

**C(#C[C@H]1NCCCS1)[C@H]1CC[C@@H]2[C@H]3CCNCN[C@H]3C[C@H]2NC1**

conformer,shape,ΔE (eV)
1,C2 on C3 equatorial,0.000
2,C2 on C3 axial,0.044
3,C2 on C3 axial,0.111
4,C2 on C3 equatorial,0.139
5,differs in other angles,0.277

**C(#C[C@H]1NCCCS1)[C@H]1CC[C@@H]2[C@H]3CCNCN[C@H]3C[C@@H]2NC1**

conformer,shape,ΔE (eV)
1,C2 on C3 axial,0.000
2,differs in other angles,0.003
3,differs in other angles,0.012
4,differs in other angles,0.109
5,C2 on C3 equatorial,0.173

**C(#C[C@H]1NCCCS1)[C@H]1CC[C@@H]2[C@H]3CCNCN[C@@H]3C[C@@H]2NC1**

conformer,shape,ΔE (eV)
1,C2 on C3 equatorial,0.000
2,C2 on C3 equatorial,0.077
3,differs in other angles,0.145
4,differs in other angles,0.148
5,differs in other angles,0.175